Calculated conformers (gas phase, atoms numbered as in the SMILES, hydrogens last, ±0.4 kJ/mol):

C=C[C@H](Cc1ccc(C#N)cc1)N=O:

conformer: shape | relative energy (kJ/mol)
1: C1-C2-C3-C4 -116°; C2-C3-C4-C5 68°; C3-C4-C5-C6 -95°; C2-C3-N13-O14 -130° | 0.0
2: C1-C2-C3-C4 -123°; C2-C3-C4-C5 177°; C3-C4-C5-C6 -86°; C2-C3-N13-O14 -120° | 0.3
3: C1-C2-C3-C4 -114°; C2-C3-C4-C5 -55°; C3-C4-C5-C6 -84°; C2-C3-N13-O14 0° | 2.3
4: C1-C2-C3-C4 6°; C2-C3-C4-C5 176°; C3-C4-C5-C6 -84°; C2-C3-N13-O14 -96° | 2.8
5: C1-C2-C3-C4 -121°; C2-C3-C4-C5 -48°; C3-C4-C5-C6 -84°; C2-C3-N13-O14 -117° | 3.9

CCc1cc(C(C)=O)cc(C(=O)OC)c1:

1: C1-C2-C3-C4 89°; C4-C5-C6-C7 179°; C9-C10-C11-O12 1°; C10-C11-O13-C14 180° | 0.0
2: C1-C2-C3-C4 -88°; C4-C5-C6-C7 -179°; C9-C10-C11-O12 -179°; C10-C11-O13-C14 -180° | 0.4
3: C1-C2-C3-C4 -88°; C4-C5-C6-C7 1°; C9-C10-C11-O12 180°; C10-C11-O13-C14 -180° | 2.5
4: C1-C2-C3-C4 -166°; C4-C5-C6-C7 180°; C9-C10-C11-O12 1°; C10-C11-O13-C14 180° | 3.4
5: C1-C2-C3-C4 -89°; C4-C5-C6-C7 1°; C9-C10-C11-O12 0°; C10-C11-O13-C14 -180° | 5.2